# Reaction enthalpies from bond strengths, computed (gas phase, 298.15 K, bond dissociation enthalpies in kcal/mol, from a machine-learned potential, ±0.6 kcal/mol)

CCN1CCC(C#N)CC1 + ClCl -> N#CC1CCN(CCCl)CC1 + Cl
Broken: C-H in CCN1CCC(C#N)CC1 101.0, Cl-Cl in ClCl 57.8
Formed: C-Cl in N#CC1CCN(CCCl)CC1 83.5, H-Cl in Cl 103.0
ΔH = 158.8 - 186.5 = -27.7 kcal/mol

CCc1cccc(C(=O)OCBr)c1 + N -> CCc1cccc(C(=O)OCN)c1 + Br
Broken: C-Br in CCc1cccc(C(=O)OCBr)c1 67.8, N-H in N 107.2
Formed: C-N in CCc1cccc(C(=O)OCN)c1 91.8, Br-H in Br 87.2
ΔH = 175.0 - 179.0 = -4.0 kcal/mol

NC(Cl)Oc1ccccc1 + ClCl -> NC(Cl)(Cl)Oc1ccccc1 + Cl
Broken: C-H in NC(Cl)Oc1ccccc1 94.0, Cl-Cl in ClCl 57.8
Formed: C-Cl in NC(Cl)(Cl)Oc1ccccc1 74.3, H-Cl in Cl 103.0
ΔH = 151.8 - 177.3 = -25.5 kcal/mol

C#CC(C#C)NC(=O)c1ccccc1 + Cl -> C#CC(Cl)NC(=O)c1ccccc1 + C#C
Broken: C-C in C#CC(C#C)NC(=O)c1ccccc1 101.4, Cl-H in Cl 103.0
Formed: C-Cl in C#CC(Cl)NC(=O)c1ccccc1 64.5, C-H in C#C 133.2
ΔH = 204.4 - 197.7 = 6.7 kcal/mol

CCc1cccc(NC(=O)CC(C)=O)c1 + [H][H] -> CCc1ccccc1 + CC(=O)CC(N)=O
Broken: C-N in CCc1cccc(NC(=O)CC(C)=O)c1 112.7, H-H in [H][H] 104.1
Formed: C-H in CCc1ccccc1 112.4, N-H in CC(=O)CC(N)=O 114.3
ΔH = 216.8 - 226.7 = -9.9 kcal/mol

CC(=O)CNC(=O)CF + F -> CC(=O)CF + NC(=O)CF
Broken: C-N in CC(=O)CNC(=O)CF 95.4, F-H in F 136.3
Formed: C-F in CC(=O)CF 104.7, N-H in NC(=O)CF 116.3
ΔH = 231.7 - 221.0 = 10.7 kcal/mol